Conformers, calculated (gas phase, atoms numbered as in the SMILES, hydrogens last, from a machine-learned potential, ±0.4 kJ/mol)

C1C[C@H](C2CC2)O[C@@H](C2CC2)C1

{"conformer": "1", "shape": "C2-C3-C4-C5 85°; O7-C8-C9-C10 -71°; C4 on C3 equatorial; C9 on C8 axial", "relative_energy_kj_per_mol": 0.00}
{"conformer": "2", "shape": "C2-C3-C4-C5 94°; O7-C8-C9-C10 -35°; C4 on C3 axial; C9 on C8 equatorial", "relative_energy_kj_per_mol": 0.80}
{"conformer": "3", "shape": "C2-C3-C4-C5 93°; O7-C8-C9-C10 80°; C4 on C3 axial; C9 on C8 equatorial", "relative_energy_kj_per_mol": 7.24}
{"conformer": "4", "shape": "C2-C3-C4-C5 -8°; O7-C8-C9-C10 -152°; C4 on C3 axial; C9 on C8 equatorial", "relative_energy_kj_per_mol": 9.90}
{"conformer": "5", "shape": "C2-C3-C4-C5 87°; O7-C8-C9-C10 -39°", "relative_energy_kj_per_mol": 15.64}

OCC(CO)c1ccncc1

{"conformer": "1", "shape": "H12-O1-C2-C3 41°; O1-C2-C3-C4 -59°; C2-C3-C4-O5 65°; C3-C4-O5-H18 64°; C2-C3-C6-C7 -28°; hydrogen bond O1-H···O5 1.99 Å", "relative_energy_kj_per_mol": 0.00}
{"conformer": "2", "shape": "H12-O1-C2-C3 -178°; O1-C2-C3-C4 57°; C2-C3-C4-O5 -74°; C3-C4-O5-H18 50°; C2-C3-C6-C7 -67°; hydrogen bond O5-H···O1 1.98 Å", "relative_energy_kj_per_mol": 1.03}
{"conformer": "3", "shape": "H12-O1-C2-C3 75°; O1-C2-C3-C4 -43°; C2-C3-C4-O5 -45°; C3-C4-O5-H18 -71°; C2-C3-C6-C7 -47°", "relative_energy_kj_per_mol": 4.05}
{"conformer": "4", "shape": "H12-O1-C2-C3 171°; O1-C2-C3-C4 -67°; C2-C3-C4-O5 -64°; C3-C4-O5-H18 -70°; C2-C3-C6-C7 -140°", "relative_energy_kj_per_mol": 4.42}
{"conformer": "5", "shape": "H12-O1-C2-C3 -72°; O1-C2-C3-C4 -64°; C2-C3-C4-O5 -177°; C3-C4-O5-H18 -65°; C2-C3-C6-C7 -79°", "relative_energy_kj_per_mol": 4.77}

C=C(/C=C\S)C(C)=O

{"conformer": "1", "shape": "C1-C2-C3-C4 -30°; C3-C4-S5-H13 -166°; C1-C2-C6-C7 4°", "relative_energy_kj_per_mol": 0.00}
{"conformer": "2", "shape": "C1-C2-C3-C4 43°; C3-C4-S5-H13 8°; C1-C2-C6-C7 -5°", "relative_energy_kj_per_mol": 4.41}
{"conformer": "3", "shape": "C1-C2-C3-C4 -52°; C3-C4-S5-H13 -3°; C1-C2-C6-C7 175°", "relative_energy_kj_per_mol": 8.36}
{"conformer": "4", "shape": "C1-C2-C3-C4 126°; C3-C4-S5-H13 -12°; C1-C2-C6-C7 147°", "relative_energy_kj_per_mol": 8.96}
{"conformer": "5", "shape": "C1-C2-C3-C4 -139°; C3-C4-S5-H13 -160°; C1-C2-C6-C7 -139°", "relative_energy_kj_per_mol": 15.60}

CC(=O)Cc1[nH]ccc1O

{"conformer": "1", "shape": "C1-C2-C4-C5 -97°; C2-C4-C5-N6 119°; C8-C9-O10-H19 -161°; hydrogen bond O10-H···O3 1.96 Å", "relative_energy_kj_per_mol": 0.00}
{"conformer": "2", "shape": "C1-C2-C4-C5 157°; C2-C4-C5-N6 34°; C8-C9-O10-H19 -7°; hydrogen bond N6-H···O3 2.14 Å", "relative_energy_kj_per_mol": 0.10}
{"conformer": "3", "shape": "C1-C2-C4-C5 91°; C2-C4-C5-N6 61°; C8-C9-O10-H19 9°", "relative_energy_kj_per_mol": 0.72}
{"conformer": "4", "shape": "C1-C2-C4-C5 -92°; C2-C4-C5-N6 -54°; C8-C9-O10-H19 -169°", "relative_energy_kj_per_mol": 6.96}
{"conformer": "5", "shape": "C1-C2-C4-C5 179°; C2-C4-C5-N6 2°; C8-C9-O10-H19 177°; hydrogen bond N6-H···O3 2.06 Å", "relative_energy_kj_per_mol": 9.67}

Cc1cc(O)c(OC(=O)[C@H]2CCN[C@H](NCc3ccn[nH]3)O2)o1

{"conformer": "1", "shape": "C3-C4-O5-H28 153°; C4-C6-O7-C8 37°; C6-O7-C8-O9 -11°; O7-C8-C10-C11 -153°; N13-C14-N15-C16 62°; C8 on C10 axial; N15 on C14 equatorial; hydrogen bond O5-H···O9 1.88 Å", "relative_energy_kj_per_mol": 0.00}
{"conformer": "2", "shape": "C3-C4-O5-H28 -155°; C4-C6-O7-C8 -33°; C6-O7-C8-O9 3°; O7-C8-C10-C11 -149°; N13-C14-N15-C16 -57°; C8 on C10 axial; N15 on C14 equatorial; hydrogen bond O5-H···O9 1.85 Å", "relative_energy_kj_per_mol": 15.28}
{"conformer": "3", "shape": "C3-C4-O5-H28 -179°; C4-C6-O7-C8 -104°; C6-O7-C8-O9 6°; O7-C8-C10-C11 68°; N13-C14-N15-C16 88°; C8 on C10 axial; N15 on C14 equatorial; hydrogen bond N21-H···N13 2.08 Å", "relative_energy_kj_per_mol": 17.06}
{"conformer": "4", "shape": "C3-C4-O5-H28 49°; C4-C6-O7-C8 81°; C6-O7-C8-O9 3°; O7-C8-C10-C11 68°; N13-C14-N15-C16 70°; C8 on C10 equatorial; N15 on C14 axial; hydrogen bond N21-H···N13 2.17 Å", "relative_energy_kj_per_mol": 20.60}
{"conformer": "5", "shape": "C3-C4-O5-H28 24°; C4-C6-O7-C8 94°; C6-O7-C8-O9 4°; O7-C8-C10-C11 71°; N13-C14-N15-C16 66°; C8 on C10 equatorial; N15 on C14 axial", "relative_energy_kj_per_mol": 23.66}

Cc1cc(O)c(OC(=O)[C@H]2CCN[C@@H](NCc3ccn[nH]3)O2)o1

{"conformer": "1", "shape": "C3-C4-O5-H28 -154°; C4-C6-O7-C8 -35°; C6-O7-C8-O9 5°; O7-C8-C10-C11 64°; N13-C14-N15-C16 180°; C8 on C10 equatorial; N15 on C14 equatorial; hydrogen bond O5-H···O9 1.86 Å", "relative_energy_kj_per_mol": 0.00}
{"conformer": "2", "shape": "C3-C4-O5-H28 -154°; C4-C6-O7-C8 -36°; C6-O7-C8-O9 6°; O7-C8-C10-C11 71°; N13-C14-N15-C16 69°; C8 on C10 equatorial; N15 on C14 equatorial; hydrogen bond O5-H···O9 1.87 Å", "relative_energy_kj_per_mol": 5.58}
{"conformer": "3", "shape": "C3-C4-O5-H28 158°; C4-C6-O7-C8 31°; C6-O7-C8-O9 -3°; O7-C8-C10-C11 -102°; N13-C14-N15-C16 69°; C8 on C10 equatorial; N15 on C14 equatorial; hydrogen bond O5-H···O9 1.84 Å", "relative_energy_kj_per_mol": 7.33}
{"conformer": "4", "shape": "C3-C4-O5-H28 -155°; C4-C6-O7-C8 -36°; C6-O7-C8-O9 6°; O7-C8-C10-C11 72°; N13-C14-N15-C16 -46°; C8 on C10 equatorial; N15 on C14 equatorial; hydrogen bond O5-H···O9 1.87 Å", "relative_energy_kj_per_mol": 12.53}
{"conformer": "5", "shape": "C3-C4-O5-H28 -162°; C4-C6-O7-C8 -27°; C6-O7-C8-O9 2°; O7-C8-C10-C11 -107°; N13-C14-N15-C16 69°; hydrogen bond O5-H···O9 1.81 Å", "relative_energy_kj_per_mol": 20.03}